Relaxed molecules, calculated positions (Å). Atoms in the order of the SMILES, hydrogens last

C=C(C)C/N=C(\CCCl)OC

N5=C6 E: C4 and O10 on opposite sides

25
C=C(C)C/N=C(\CCCl)OC
C 0.679 -2.250 -0.680
C -0.585 -1.983 -0.349
C -1.538 -3.043 0.118
C -1.183 -0.603 -0.406
N -0.307 0.419 -0.943
C 0.499 1.010 -0.167
C 0.751 0.804 1.301
C 0.387 2.026 2.122
Cl -1.370 2.351 2.040
O 1.307 1.989 -0.631
C 1.130 2.330 -2.004
H 1.062 -3.260 -0.622
H 1.345 -1.475 -1.029
H -1.067 -4.023 0.130
H -2.411 -3.087 -0.534
H -1.903 -2.821 1.122
H -1.559 -0.343 0.591
H -2.065 -0.645 -1.049
H 0.217 -0.071 1.661
H 1.819 0.618 1.430
H 0.627 1.881 3.171
H 0.887 2.913 1.748
H 1.832 3.135 -2.194
H 1.340 1.474 -2.641
H 0.107 2.655 -2.184

O=C(/C=C\[C@H](O)c1ccco1)C(F)(F)F

C5 [C@H]: H18, O6, C7 anticlockwise seen from C4
C3=C4 Z: C2 and C5 on the same side

22
O=C(/C=C\[C@H](O)c1ccco1)C(F)(F)F
O -2.670 -0.531 -0.210
C -2.160 -1.455 0.385
C -0.728 -1.754 0.463
C 0.228 -0.876 0.123
C -0.014 0.527 -0.394
O -0.528 0.522 -1.708
C 1.252 1.310 -0.427
C 1.878 2.020 -1.393
C 3.067 2.546 -0.785
C 3.062 2.112 0.495
O 1.958 1.348 0.737
C -3.070 -2.441 1.148
F -2.739 -2.461 2.441
F -4.344 -2.120 1.043
F -2.900 -3.677 0.666
H -0.455 -2.728 0.843
H 1.261 -1.183 0.233
H -0.719 1.020 0.286
H -1.455 0.270 -1.621
H 1.531 2.145 -2.402
H 3.818 3.164 -1.245
H 3.731 2.243 1.326